Fish of single atoms of S and Zn, Zn7S8, calculated:

Start (Å):
S (6.75, 0.07, -0.04); Zn (4.64, 1.02, 0.12); S (2.49, 2.14, 0.01); Zn (0.52, 3.15, -0.06); S (-1.45, 2.04, -0.02); Zn (-3.25, 0.57, 0.08); S (-5.10, -1.00, 0.03); Zn (-6.72, -2.45, -0.04); S (-6.75, 0.02, 0.07); Zn (-6.80, 2.29, 0.04); S (-5.11, 1.07, 0.02); Zn (-1.44, -2.14, -0.03); S (0.34, -3.14, 0.06); Zn (2.59, -2.03, -0.10); S (4.69, -1.05, 0.01)

Relaxed: Zn6S8 and Zn
Energy released: 410 kcal/mol, ±2%